Bond dissociation enthalpies of O=C(O)CC1CCCO1 (calculated, isolated molecules, 298.15 K, ±2 kJ/mol)

bond	radicals formed	bond dissociation enthalpy (kJ/mol)
C-C	[CH2]C(=O)O + [CH]1CCCO1	342.6
C-H	O=C(O)C[C]1CCCO1 + [H]	386.7
C-H	O=C(O)CC1CC[CH]O1 + [H]	391.4
C-C	O=[C]O + [CH2]C1CCCO1	393.7
C-H	O=C(O)[CH]C1CCCO1 + [H]	397.4
C-H	O=C(O)CC1C[CH]CO1 + [H]	408.6
C-H	O=C(O)CC1[CH]CCO1 + [H]	410.4
C-O	O=[C]CC1CCCO1 + [OH]	458.1
O-H	[O]C(=O)CC1CCCO1 + [H]	459.9